Calculated electron affinities of radicals (isolated molecules, 298.15 K, from a machine-learned potential, ±0.4 kcal/mol)

radical,anion,electron affinity (kcal/mol)
NC(=O)COC[S],NC(=O)COC[S-],63.8
[NH]C(=O)COCS,[NH-]C(=O)COCS,75.4